Bonds broken and formed, calculated (isolated molecules, 298.15 K, bond dissociation enthalpies in kJ/mol, ±2 kJ/mol)

O=P(O)(O)OP(=O)(O)OCCl + [H][H] (hydrogen) → CCl (chloromethane) + O=P(O)(O)OP(=O)(O)O
Broken: C-O in O=P(O)(O)OP(=O)(O)OCCl 393.8, H-H in [H][H] (hydrogen) 435.4
Formed: C-H in CCl (chloromethane) 414.8, O-H in O=P(O)(O)OP(=O)(O)O 500.6
ΔH = 829.2 - 915.4 = -86.2 kJ/mol